## Calculated bond lengths and angles of O[C@H](c1sccc1OC(F)(F)F)[C@@H]1CNCN[C@@H]2OCCCN[C@H]12 (isolated molecules, atoms numbered as in the SMILES, hydrogens last)

bond: length (Å)
O1-C2: 1.413
C2-C3: 1.500
C3:S4: 1.713
S4:C5: 1.711
C5:C6: 1.365
C6:C7: 1.418
C7-O8: 1.398
O8-C9: 1.344
C9-F10: 1.337
C9-F11: 1.333
C9-F12: 1.321
C2-C13: 1.539
C13-C14: 1.538
C14-N15: 1.460
N15-C16: 1.460
C16-N17: 1.449
N17-C18: 1.448
C18-O19: 1.409
O19-C20: 1.419
C20-C21: 1.519
C21-C22: 1.525
C22-N23: 1.464
N23-C24: 1.466
C7:C3: 1.365
C24-C13: 1.539
C24-C18: 1.533

angle: value (degrees)
O1-C2-C3: 107.2
O1-C2-C13: 111.8
C3-C2-C13: 112.5
C2-C3-S4: 121.1
C2-C3-C7: 129.1
S4-C3-C7: 109.8
C3-S4-C5: 92.4
S4-C5-C6: 112.5
C5-C6-C7: 110.4
C6-C7-O8: 124.8
C6-C7-C3: 115.0
O8-C7-C3: 120.1
C7-O8-C9: 116.8
O8-C9-F10: 112.6